Isomers (calculated, isolated molecules, 298.15 K)

C8H11NO2 (±0.9 kJ/mol):

{"isomer": "CC#C[C@H](O)[C@@H](O)CCC#N", "enthalpy_above_the_lowest_of_these_kj_per_mol": 0.0}
{"isomer": "CC#C[C@H](O)[C@H](O)CCC#N", "enthalpy_above_the_lowest_of_these_kj_per_mol": 2.2}

C8H10O2S (±0.9 kJ/mol):

{"isomer": "COC/C(O)=C/c1cccs1", "enthalpy_above_the_lowest_of_these_kj_per_mol": 0.0}
{"isomer": "COC/C(O)=C\\c1cccs1", "enthalpy_above_the_lowest_of_these_kj_per_mol": 8.9}

C7H13BBrN5O5S (±1.3 kJ/mol):

{"isomer": "N/C(=N\\O)O[C@H](Cn1ncnc1O[C@@H](S)CBr)B(O)O", "enthalpy_above_the_lowest_of_these_kj_per_mol": 0.0}
{"isomer": "N/C(=N\\O)O[C@H](Cn1ncnc1O[C@H](S)CBr)B(O)O", "enthalpy_above_the_lowest_of_these_kj_per_mol": 14.0}
{"isomer": "N/C(=N/O)O[C@H](Cn1ncnc1O[C@@H](S)CBr)B(O)O", "enthalpy_above_the_lowest_of_these_kj_per_mol": 20.3}

C7H10BN3O4S (±1.1 kJ/mol):

{"isomer": "CC(=O)c1ccc(NN(/C=N/O)B(O)O)s1", "enthalpy_above_the_lowest_of_these_kj_per_mol": 0.0}
{"isomer": "CC(=O)c1ccc(NN(/C=N\\O)B(O)O)s1", "enthalpy_above_the_lowest_of_these_kj_per_mol": 6.6}

C8H13NO2S (±2 kJ/mol):

{"isomer": "NC(=O)[C@H]1C[C@H]2CSCO[C@H]2C1", "enthalpy_above_the_lowest_of_these_kj_per_mol": 0.0}
{"isomer": "O/N=C/[C@H]1CCO[C@@H]2SCC[C@H]12", "enthalpy_above_the_lowest_of_these_kj_per_mol": 210.4}

C5H4ClN3O (±1.9 kJ/mol):

{"isomer": "NC(=O)c1ccnc(Cl)n1", "enthalpy_above_the_lowest_of_these_kj_per_mol": 0.0}
{"isomer": "NC(=O)c1nccc(Cl)n1", "enthalpy_above_the_lowest_of_these_kj_per_mol": 15.6}
{"isomer": "NC(=O)c1cnc(Cl)cn1", "enthalpy_above_the_lowest_of_these_kj_per_mol": 19.6}
{"isomer": "NC(=O)c1cncc(Cl)n1", "enthalpy_above_the_lowest_of_these_kj_per_mol": 20.0}
{"isomer": "NC(=O)c1cnc(Cl)nc1", "enthalpy_above_the_lowest_of_these_kj_per_mol": 22.9}
{"isomer": "NC(=O)c1ncc(Cl)cn1", "enthalpy_above_the_lowest_of_these_kj_per_mol": 28.5}
{"isomer": "NC(=O)c1ccc(Cl)nn1", "enthalpy_above_the_lowest_of_these_kj_per_mol": 91.8}
{"isomer": "NC(=O)c1cc(Cl)cnn1", "enthalpy_above_the_lowest_of_these_kj_per_mol": 95.5}
{"isomer": "CC(=O)c1cnnc(Cl)n1", "enthalpy_above_the_lowest_of_these_kj_per_mol": 189.1}
{"isomer": "CC(=O)c1cc(Cl)nnn1", "enthalpy_above_the_lowest_of_these_kj_per_mol": 249.0}
{"isomer": "O/N=C\\c1nccnc1Cl", "enthalpy_above_the_lowest_of_these_kj_per_mol": 253.2}
{"isomer": "C#C[C@H](N)c1nc(Cl)no1", "enthalpy_above_the_lowest_of_these_kj_per_mol": 370.9}

C8H11F4N2OPS (±3 kJ/mol):

{"isomer": "C[C@H](Oc1nc([P@@](C)CC(F)F)ns1)C(F)F", "enthalpy_above_the_lowest_of_these_kj_per_mol": 0.0}
{"isomer": "CCOC[P@](C)C(F)(F)c1nc(C(F)F)ns1", "enthalpy_above_the_lowest_of_these_kj_per_mol": 83.5}

C6H11N (±0.7 kJ/mol):

{"isomer": "C=C(C)/C(C)=C/N", "enthalpy_above_the_lowest_of_these_kj_per_mol": 0.0}
{"isomer": "C=C(C)/C(C)=C\\N", "enthalpy_above_the_lowest_of_these_kj_per_mol": 7.5}